# Bond dissociation enthalpies, calculated (isolated molecules, 298.15 K, some bonds left out, machine-learned potential, ±3 kJ/mol)

## CC(C)(C)C1NC(Cl)(C(C)(C)C)CC1(Br)Br

{"bond": "C-H", "radicals_formed": "[CH2]C(C)(C)C1(Cl)CC(Br)(Br)C(C(C)(C)C)N1 + [H] (hydrogen atom)", "bond_dissociation_enthalpy_kj_per_mol": 429}
{"bond": "C-H", "radicals_formed": "[CH2]C(C)(C)C1NC(Cl)(C(C)(C)C)CC1(Br)Br + [H] (hydrogen atom)", "bond_dissociation_enthalpy_kj_per_mol": 421}
{"bond": "N-H", "radicals_formed": "CC(C)(C)C1[N]C(Cl)(C(C)(C)C)CC1(Br)Br + [H] (hydrogen atom)", "bond_dissociation_enthalpy_kj_per_mol": 408}
{"bond": "C-H", "radicals_formed": "CC(C)(C)C1NC(Cl)(C(C)(C)C)[CH]C1(Br)Br + [H] (hydrogen atom)", "bond_dissociation_enthalpy_kj_per_mol": 387}
{"bond": "C-C", "radicals_formed": "C[C](C)C1(Cl)CC(Br)(Br)C(C(C)(C)C)N1 + [CH3] (methyl radical)", "bond_dissociation_enthalpy_kj_per_mol": 364}
{"bond": "C-C", "radicals_formed": "CC(C)(C)C1N[C](Cl)CC1(Br)Br + C[C](C)C (tert-butyl radical)", "bond_dissociation_enthalpy_kj_per_mol": 348}
{"bond": "C-C", "radicals_formed": "[CH3] (methyl radical) + C[C](C)C1NC(Cl)(C(C)(C)C)CC1(Br)Br", "bond_dissociation_enthalpy_kj_per_mol": 343}
{"bond": "C-Cl", "radicals_formed": "CC(C)(C)[C]1CC(Br)(Br)C(C(C)(C)C)N1 + [Cl] (chlorine atom)", "bond_dissociation_enthalpy_kj_per_mol": 336}
{"bond": "C-C", "radicals_formed": "C[C](C)C (tert-butyl radical) + CC(C)(C)C1(Cl)CC(Br)(Br)[CH]N1", "bond_dissociation_enthalpy_kj_per_mol": 307}
{"bond": "C-Br", "radicals_formed": "CC(C)(C)C1NC(Cl)(C(C)(C)C)C[C]1Br + [Br] (bromine atom)", "bond_dissociation_enthalpy_kj_per_mol": 243}

## CC(C)(C)C1NCCCO1

{"bond": "C-H", "radicals_formed": "[CH2]C(C)(C)C1NCCCO1 + [H] (hydrogen atom)", "bond_dissociation_enthalpy_kj_per_mol": 425}
{"bond": "C-H", "radicals_formed": "CC(C)(C)C1NC[CH]CO1 + [H] (hydrogen atom)", "bond_dissociation_enthalpy_kj_per_mol": 422}
{"bond": "N-H", "radicals_formed": "CC(C)(C)C1[N]CCCO1 + [H] (hydrogen atom)", "bond_dissociation_enthalpy_kj_per_mol": 409}
{"bond": "C-H", "radicals_formed": "CC(C)(C)C1NCC[CH]O1 + [H] (hydrogen atom)", "bond_dissociation_enthalpy_kj_per_mol": 401}
{"bond": "C-H", "radicals_formed": "CC(C)(C)C1N[CH]CCO1 + [H] (hydrogen atom)", "bond_dissociation_enthalpy_kj_per_mol": 393}
{"bond": "C-H", "radicals_formed": "CC(C)(C)[C]1NCCCO1 + [H] (hydrogen atom)", "bond_dissociation_enthalpy_kj_per_mol": 393}
{"bond": "C-C", "radicals_formed": "[CH3] (methyl radical) + C[C](C)C1NCCCO1", "bond_dissociation_enthalpy_kj_per_mol": 368}
{"bond": "C-C", "radicals_formed": "C[C](C)C (tert-butyl radical) + [CH]1NCCCO1", "bond_dissociation_enthalpy_kj_per_mol": 352}

## CC(C)(C)C1NCCCS1

{"bond": "C-H", "radicals_formed": "[CH2]C(C)(C)C1NCCCS1 + [H] (hydrogen atom)", "bond_dissociation_enthalpy_kj_per_mol": 427}
{"bond": "C-H", "radicals_formed": "CC(C)(C)C1NC[CH]CS1 + [H] (hydrogen atom)", "bond_dissociation_enthalpy_kj_per_mol": 414}
{"bond": "N-H", "radicals_formed": "CC(C)(C)C1[N]CCCS1 + [H] (hydrogen atom)", "bond_dissociation_enthalpy_kj_per_mol": 393}
{"bond": "C-H", "radicals_formed": "CC(C)(C)C1NCC[CH]S1 + [H] (hydrogen atom)", "bond_dissociation_enthalpy_kj_per_mol": 389}
{"bond": "C-H", "radicals_formed": "CC(C)(C)[C]1NCCCS1 + [H] (hydrogen atom)", "bond_dissociation_enthalpy_kj_per_mol": 379}
{"bond": "C-C", "radicals_formed": "[CH3] (methyl radical) + C[C](C)C1NCCCS1", "bond_dissociation_enthalpy_kj_per_mol": 360}
{"bond": "C-C", "radicals_formed": "C[C](C)C (tert-butyl radical) + [CH]1NCCCS1", "bond_dissociation_enthalpy_kj_per_mol": 326}

## CC(C)(C)C1OCCNCC1CC1(OC(F)(F)F)CCCC1

{"bond": "C-F", "radicals_formed": "CC(C)(C)C1OCCNCC1CC1(O[C](F)F)CCCC1 + [F] (fluorine atom)", "bond_dissociation_enthalpy_kj_per_mol": 531}
{"bond": "C-O", "radicals_formed": "CC(C)(C)C1OCCNCC1CC1([O])CCCC1 + F[C](F)F", "bond_dissociation_enthalpy_kj_per_mol": 430}
{"bond": "C-H", "radicals_formed": "[CH2]C(C)(C)C1OCCNCC1CC1(OC(F)(F)F)CCCC1 + [H] (hydrogen atom)", "bond_dissociation_enthalpy_kj_per_mol": 422}
{"bond": "C-H", "radicals_formed": "CC(C)(C)C1OCCNCC1CC1(OC(F)(F)F)C[CH]CC1 + [H] (hydrogen atom)", "bond_dissociation_enthalpy_kj_per_mol": 405}
{"bond": "C-H", "radicals_formed": "CC(C)(C)C1OCCNCC1[CH]C1(OC(F)(F)F)CCCC1 + [H] (hydrogen atom)", "bond_dissociation_enthalpy_kj_per_mol": 405}
{"bond": "C-H", "radicals_formed": "CC(C)(C)C1OCCNCC1CC1(OC(F)(F)F)[CH]CCC1 + [H] (hydrogen atom)", "bond_dissociation_enthalpy_kj_per_mol": 405}
{"bond": "C-H", "radicals_formed": "CC(C)(C)C1O[CH]CNCC1CC1(OC(F)(F)F)CCCC1 + [H] (hydrogen atom)", "bond_dissociation_enthalpy_kj_per_mol": 402}
{"bond": "N-H", "radicals_formed": "CC(C)(C)C1OCC[N]CC1CC1(OC(F)(F)F)CCCC1 + [H] (hydrogen atom)", "bond_dissociation_enthalpy_kj_per_mol": 398}
{"bond": "C-H", "radicals_formed": "CC(C)(C)C1OCCN[CH]C1CC1(OC(F)(F)F)CCCC1 + [H] (hydrogen atom)", "bond_dissociation_enthalpy_kj_per_mol": 395}
{"bond": "C-O", "radicals_formed": "CC(C)(C)C1OCCNCC1C[C]1CCCC1 + [O]C(F)(F)F", "bond_dissociation_enthalpy_kj_per_mol": 392}
{"bond": "C-H", "radicals_formed": "CC(C)(C)[C]1OCCNCC1CC1(OC(F)(F)F)CCCC1 + [H] (hydrogen atom)", "bond_dissociation_enthalpy_kj_per_mol": 389}
{"bond": "C-H", "radicals_formed": "CC(C)(C)C1OCCNC[C]1CC1(OC(F)(F)F)CCCC1 + [H] (hydrogen atom)", "bond_dissociation_enthalpy_kj_per_mol": 388}
{"bond": "C-H", "radicals_formed": "CC(C)(C)C1OC[CH]NCC1CC1(OC(F)(F)F)CCCC1 + [H] (hydrogen atom)", "bond_dissociation_enthalpy_kj_per_mol": 383}
{"bond": "C-C", "radicals_formed": "[CH3] (methyl radical) + C[C](C)C1OCCNCC1CC1(OC(F)(F)F)CCCC1", "bond_dissociation_enthalpy_kj_per_mol": 360}
{"bond": "C-C", "radicals_formed": "[CH2]C1CNCCOC1C(C)(C)C + FC(F)(F)O[C]1CCCC1", "bond_dissociation_enthalpy_kj_per_mol": 357}
{"bond": "C-C", "radicals_formed": "CC(C)(C)C1[CH]CNCCO1 + [CH2]C1(OC(F)(F)F)CCCC1", "bond_dissociation_enthalpy_kj_per_mol": 351}
{"bond": "C-C", "radicals_formed": "C[C](C)C (tert-butyl radical) + FC(F)(F)OC1(CC2[CH]OCCNC2)CCCC1", "bond_dissociation_enthalpy_kj_per_mol": 338}

## CC(C)(C)C1SCCCC1NC(=O)N(CO)c1cncnn1

{"bond": "C-H", "radicals_formed": "CC(C)(C)C1SCCCC1NC(=O)N(CO)c1cn[c]nn1 + [H] (hydrogen atom)", "bond_dissociation_enthalpy_kj_per_mol": 467}
{"bond": "O-H", "radicals_formed": "CC(C)(C)C1SCCCC1NC(=O)N(C[O])c1cncnn1 + [H] (hydrogen atom)", "bond_dissociation_enthalpy_kj_per_mol": 455}
{"bond": "N-H", "radicals_formed": "CC(C)(C)C1SCCCC1[N]C(=O)N(CO)c1cncnn1 + [H] (hydrogen atom)", "bond_dissociation_enthalpy_kj_per_mol": 445}
{"bond": "C-N", "radicals_formed": "CC(C)(C)C1SCCCC1NC(=O)[N]CO + [c]1cncnn1", "bond_dissociation_enthalpy_kj_per_mol": 437}
{"bond": "C-H", "radicals_formed": "CC(C)(C)C1SCCCC1NC(=O)N(CO)c1[c]ncnn1 + [H] (hydrogen atom)", "bond_dissociation_enthalpy_kj_per_mol": 435}
{"bond": "C-H", "radicals_formed": "[CH2]C(C)(C)C1SCCCC1NC(=O)N(CO)c1cncnn1 + [H] (hydrogen atom)", "bond_dissociation_enthalpy_kj_per_mol": 428}
{"bond": "C-H", "radicals_formed": "CC(C)(C)C1SCC[CH]C1NC(=O)N(CO)c1cncnn1 + [H] (hydrogen atom)", "bond_dissociation_enthalpy_kj_per_mol": 421}
{"bond": "C-N", "radicals_formed": "CC(C)(C)C1SCCCC1[NH] + O=[C]N(CO)c1cncnn1", "bond_dissociation_enthalpy_kj_per_mol": 416}
{"bond": "C-H", "radicals_formed": "CC(C)(C)C1SC[CH]CC1NC(=O)N(CO)c1cncnn1 + [H] (hydrogen atom)", "bond_dissociation_enthalpy_kj_per_mol": 412}
{"bond": "C-H", "radicals_formed": "CC(C)(C)C1SCCCC1NC(=O)N([CH]O)c1cncnn1 + [H] (hydrogen atom)", "bond_dissociation_enthalpy_kj_per_mol": 410}
{"bond": "C-O", "radicals_formed": "[CH2]N(C(=O)NC1CCCSC1C(C)(C)C)c1cncnn1 + [OH] (hydroxyl radical)", "bond_dissociation_enthalpy_kj_per_mol": 403}
{"bond": "C-H", "radicals_formed": "CC(C)(C)C1SCCC[C]1NC(=O)N(CO)c1cncnn1 + [H] (hydrogen atom)", "bond_dissociation_enthalpy_kj_per_mol": 402}
{"bond": "C-N", "radicals_formed": "CC(C)(C)C1[CH]CCCS1 + [NH]C(=O)N(CO)c1cncnn1", "bond_dissociation_enthalpy_kj_per_mol": 396}
{"bond": "C-H", "radicals_formed": "CC(C)(C)C1S[CH]CCC1NC(=O)N(CO)c1cncnn1 + [H] (hydrogen atom)", "bond_dissociation_enthalpy_kj_per_mol": 393}
{"bond": "C-H", "radicals_formed": "CC(C)(C)[C]1SCCCC1NC(=O)N(CO)c1cncnn1 + [H] (hydrogen atom)", "bond_dissociation_enthalpy_kj_per_mol": 386}
{"bond": "C-N", "radicals_formed": "CC(C)(C)C1SCCCC1NC(=O)[N]c1cncnn1 + [CH2]O", "bond_dissociation_enthalpy_kj_per_mol": 375}
{"bond": "C-N", "radicals_formed": "CC(C)(C)C1SCCCC1N[C]=O + OC[N]c1cncnn1", "bond_dissociation_enthalpy_kj_per_mol": 374}
{"bond": "C-C", "radicals_formed": "[CH3] (methyl radical) + C[C](C)C1SCCCC1NC(=O)N(CO)c1cncnn1", "bond_dissociation_enthalpy_kj_per_mol": 354}
{"bond": "C-C", "radicals_formed": "C[C](C)C (tert-butyl radical) + O=C(NC1[CH]SCCC1)N(CO)c1cncnn1", "bond_dissociation_enthalpy_kj_per_mol": 334}

## CC(C)(C)C1SCCc2c(F)oc(C(=O)Nc3cc(CN)[nH]n3)c21

{"bond": "C-F", "radicals_formed": "CC(C)(C)C1SCCc2[c]oc(C(=O)Nc3cc(CN)[nH]n3)c21 + [F] (fluorine atom)", "bond_dissociation_enthalpy_kj_per_mol": 545}
{"bond": "C-H", "radicals_formed": "CC(C)(C)C1SCCc2c(F)oc(C(=O)Nc3[c]c(CN)[nH]n3)c21 + [H] (hydrogen atom)", "bond_dissociation_enthalpy_kj_per_mol": 509}
{"bond": "C-N", "radicals_formed": "CC(C)(C)C1SCCc2c(F)oc(C([NH])=O)c21 + NCc1c[c]n[nH]1", "bond_dissociation_enthalpy_kj_per_mol": 497}
{"bond": "C-C", "radicals_formed": "CC(C)(C)C1SCCc2c1[c]oc2F + NCc1cc(N[C]=O)n[nH]1", "bond_dissociation_enthalpy_kj_per_mol": 467}
{"bond": "C-C", "radicals_formed": "CC(C)(C)C1SCCc2c(F)oc(C(=O)Nc3c[c][nH]n3)c21 + [CH2]N", "bond_dissociation_enthalpy_kj_per_mol": 439}
{"bond": "C-H", "radicals_formed": "[CH2]C(C)(C)C1SCCc2c(F)oc(C(=O)Nc3cc(CN)[nH]n3)c21 + [H] (hydrogen atom)", "bond_dissociation_enthalpy_kj_per_mol": 427}
{"bond": "N-H", "radicals_formed": "CC(C)(C)C1SCCc2c(F)oc(C(=O)Nc3cc(C[NH])[nH]n3)c21 + [H] (hydrogen atom)", "bond_dissociation_enthalpy_kj_per_mol": 425}
{"bond": "N-H", "radicals_formed": "CC(C)(C)C1SCCc2c(F)oc(C(=O)[N]c3cc(CN)[nH]n3)c21 + [H] (hydrogen atom)", "bond_dissociation_enthalpy_kj_per_mol": 418}
{"bond": "N-H", "radicals_formed": "CC(C)(C)C1SCCc2c(F)oc(C(=O)NC3=N[N]C(CN)=C3)c21 + [H] (hydrogen atom)", "bond_dissociation_enthalpy_kj_per_mol": 412}
{"bond": "C-H", "radicals_formed": "CC(C)(C)C1S[CH]Cc2c(F)oc(C(=O)Nc3cc(CN)[nH]n3)c21 + [H] (hydrogen atom)", "bond_dissociation_enthalpy_kj_per_mol": 377}
{"bond": "C-H", "radicals_formed": "CC(C)(C)C1SC[CH]c2c(F)oc(C(=O)Nc3cc(CN)[nH]n3)c21 + [H] (hydrogen atom)", "bond_dissociation_enthalpy_kj_per_mol": 369}
{"bond": "C-N", "radicals_formed": "CC(C)(C)C1SCCc2c(F)oc([C]=O)c21 + [NH]c1cc(CN)[nH]n1", "bond_dissociation_enthalpy_kj_per_mol": 361}
{"bond": "C-H", "radicals_formed": "CC(C)(C)[C]1SCCc2c(F)oc(C(=O)Nc3cc(CN)[nH]n3)c21 + [H] (hydrogen atom)", "bond_dissociation_enthalpy_kj_per_mol": 360}
{"bond": "C-H", "radicals_formed": "CC(C)(C)C1SCCc2c(F)oc(C(=O)Nc3cc([CH]N)[nH]n3)c21 + [H] (hydrogen atom)", "bond_dissociation_enthalpy_kj_per_mol": 349}
{"bond": "C-C", "radicals_formed": "[CH3] (methyl radical) + C[C](C)C1SCCc2c(F)oc(C(=O)Nc3cc(CN)[nH]n3)c21", "bond_dissociation_enthalpy_kj_per_mol": 346}
{"bond": "C-N", "radicals_formed": "[CH2]c1cc(NC(=O)c2oc(F)c3c2C(C(C)(C)C)SCC3)n[nH]1 + [NH2] (amino radical)", "bond_dissociation_enthalpy_kj_per_mol": 312}
{"bond": "C-C", "radicals_formed": "C[C](C)C (tert-butyl radical) + NCc1cc(NC(=O)c2oc(F)c3c2[CH]SCC3)n[nH]1", "bond_dissociation_enthalpy_kj_per_mol": 270}